# Conformers of C=C(C)C/C(=N/CO)OC, computed (isolated molecules, atoms numbered as in the SMILES, hydrogens last, from a machine-learned potential, ±0.4 kJ/mol)

conformer	shape	relative energy (kJ/mol)
1	C1-C2-C4-C5 -6°; C2-C4-C5-N6 104°; C5-N6-C7-O8 -170°; N6-C7-O8-H20 -30°; C4-C5-O9-C10 -12°	0.00
2	C1-C2-C4-C5 131°; C2-C4-C5-N6 102°; C5-N6-C7-O8 176°; N6-C7-O8-H20 24°; C4-C5-O9-C10 -14°	0.36
3	C1-C2-C4-C5 130°; C2-C4-C5-N6 102°; C5-N6-C7-O8 61°; N6-C7-O8-H20 -67°; C4-C5-O9-C10 -17°	2.03
4	C1-C2-C4-C5 -14°; C2-C4-C5-N6 102°; C5-N6-C7-O8 60°; N6-C7-O8-H20 -66°; C4-C5-O9-C10 -11°	2.45